Distorted molecules: calculated positions (Å), displacements from the relaxed shape (Å), forces (kcal/mol/Å, ±0.2) and work on the way back, half of force times distance (kcal/mol); atoms in the order of the SMILES, hydrogens last

COP(=O)(Cc1ccc(Cl)cc1)OC:

26
positions, displacements, forces, work
C -0.904 1.646 1.109 0.013 -0.004 -0.015 -19.1 9.3 7.7 0.2
O -1.066 0.230 1.415 0.011 -0.021 0.008 4.4 24.4 9.7 0.2
P -1.425 -0.774 0.269 -0.012 -0.017 0.040 -15.7 9.9 -60.3 1.2
O -2.137 -0.135 -0.890 -0.008 0.006 -0.002 18.4 -21.5 39.7 0.2
C 0.170 -1.519 -0.245 0.029 0.030 -0.044 -32.5 -52.4 68.4 2.8
C 1.159 -0.549 -0.630 0.004 -0.032 -0.016 39.6 42.9 0.9 0.6
C 2.208 -0.196 0.238 0.003 -0.019 0.001 -3.1 12.6 -42.1 0.1
C 3.163 0.780 -0.114 0.046 -0.033 -0.002 -47.1 -1.2 -31.1 1.0
C 2.962 1.462 -1.311 -0.005 -0.008 0.014 -7.0 -8.4 -5.7 0.0
Cl 4.103 2.714 -1.776 0.007 0.007 -0.007 -11.3 -9.8 1.7 0.1
C 1.864 1.129 -2.176 -0.064 -0.023 0.013 88.7 68.5 -10.4 3.7
C 1.036 0.165 -1.843 0.011 0.005 -0.016 -55.6 -57.7 23.4 0.6
O -2.200 -1.947 1.015 -0.051 -0.018 0.028 34.2 6.1 -11.7 1.1
C -3.525 -1.695 1.437 -0.021 0.020 0.027 -7.8 -19.2 -26.6 0.5
H -1.644 1.978 0.361 -0.005 0.014 -0.014 7.4 -9.7 6.6 0.1
H 0.093 1.872 0.740 -0.001 0.030 -0.028 2.2 -6.2 2.1 0.1
H -1.102 2.197 2.048 -0.017 0.022 -0.010 5.8 -10.5 -10.9 0.1
H 0.512 -2.124 0.685 0.024 -0.008 0.024 -9.8 19.9 -35.1 0.6
H -0.086 -2.233 -1.010 -0.015 0.015 0.000 0.2 -6.0 -9.2 0.0
H 2.315 -0.681 1.157 0.002 0.006 -0.028 1.3 -17.5 29.0 0.5
H 3.921 1.057 0.546 -0.011 -0.018 -0.001 26.4 6.5 18.8 0.2
H 1.837 1.649 -3.130 0.010 -0.029 -0.004 -6.9 -1.2 5.3 0.0
H 0.183 -0.059 -2.469 -0.014 0.016 0.013 0.7 -2.1 -2.3 0.0
H -4.099 -1.339 0.593 0.006 0.020 0.017 -5.3 5.5 -1.4 0.0
H -3.513 -1.005 2.223 0.014 -0.013 0.001 -4.3 23.2 27.3 0.2
H -3.921 -2.646 1.745 -0.050 0.028 -0.011 -3.7 -5.4 6.2 0.0

Sum of the work: 14.2 kcal/mol. Energy above the relaxed shape: 14.0 kcal/mol

COC(=O)CC(=O)OC(=O)CN(C)C:

27
positions, displacements, forces, work
C -0.347 3.452 -2.523 -0.082 0.048 -0.118 30.3 -20.8 132.4 9.6
O 0.652 2.212 -2.271 0.108 -0.016 0.008 -26.0 50.6 -9.3 1.8
C 0.089 1.165 -1.718 0.183 -0.001 0.065 -192.4 0.6 -34.6 18.7
O -1.218 1.019 -1.583 0.051 -0.122 -0.065 124.7 27.7 -3.2 -1.6
C 0.889 -0.037 -1.628 0.046 -0.042 -0.043 112.2 167.3 -16.6 0.6
C 1.552 0.050 -0.388 0.123 0.000 -0.190 52.6 78.2 283.8 23.7
O 1.559 0.993 0.604 0.037 -0.023 0.104 -13.6 -61.3 -145.7 7.1
O 2.185 -1.034 0.120 0.148 0.118 0.012 23.6 -46.5 -56.8 1.3
C 1.996 -1.765 1.372 0.114 -0.119 -0.014 -271.4 279.2 -91.1 31.4
O 2.681 -2.470 1.785 -0.010 -0.080 -0.055 225.3 -223.2 107.7 -4.8
C 0.562 -1.184 2.083 -0.027 0.045 0.020 84.3 -103.1 -19.5 3.7
N -0.313 -1.008 1.039 0.142 -0.010 -0.052 -100.8 36.3 -5.7 7.2
C -1.050 -2.290 0.619 -0.016 -0.048 0.003 -35.9 120.9 13.6 2.6
C -1.358 0.071 1.620 0.108 0.143 0.046 -257.7 -687.5 -376.4 71.7
H 0.255 4.319 -2.795 -0.135 0.155 0.017 2.6 -16.9 -12.1 1.6
H -0.702 3.686 -1.348 -0.062 -0.015 0.081 13.8 -15.4 -78.1 3.5
H -1.168 3.141 -3.110 -0.066 -0.074 -0.039 -10.3 -7.0 -15.4 -0.9
H 0.438 -0.843 -1.509 0.137 0.085 0.202 -103.7 -164.5 -8.0 14.9
H 1.668 0.095 -2.341 0.002 0.049 -0.044 11.5 -19.6 -26.6 -0.1
H 0.843 -0.283 2.526 0.049 0.019 -0.074 8.5 28.7 21.7 0.3
H 0.405 -2.058 2.777 0.053 -0.053 -0.022 -8.6 25.2 -3.5 0.9
H -1.635 -2.742 1.344 -0.076 0.046 -0.069 -22.3 -14.8 49.1 1.2
H -1.748 -2.112 -0.187 -0.007 -0.087 -0.005 2.3 14.4 -8.3 0.6
H -0.392 -2.941 0.303 -0.142 -0.053 0.083 84.6 -74.5 -36.4 5.5
H -2.250 0.117 0.559 -0.065 0.005 -0.220 66.6 13.8 75.2 10.4
H -1.971 -0.557 2.267 0.023 -0.104 -0.191 1.4 9.5 12.5 1.7
H -1.166 0.752 1.921 -0.179 -0.122 0.096 198.3 602.9 251.3 42.5

Sum of the work: 255.1 kcal/mol. Energy above the relaxed shape: 244.9 kcal/mol